**Heats of reaction (calculated, isolated molecules, 298.15 K, ±3 kJ/mol)**

reaction	heat of reaction (kJ/mol)
C=Cc1ccc(-c2ccccc2)[nH]1 + chlorine (ClCl) → C=Cc1[nH]c(-c2ccccc2)cc1Cl + hydrogen chloride (Cl)	-118
C=Cc1ccc(-c2ccccc2)[nH]1 + hydrogen chloride (Cl) → ClCCc1ccc(-c2ccccc2)[nH]1	-51
C=Cc1ccc(-c2ccccc2)[nH]1 + hydrogen bromide (Br) → CC(Br)c1ccc(-c2ccccc2)[nH]1	-67
C=Cc1ccc(-c2ccccc2)[nH]1 + 1,3-butadiene (C=CC=C) → C1=CCC(c2ccc(-c3ccccc3)[nH]2)CC1	-155
C=Cc1ccc(-c2ccccc2)[nH]1 + water (O) → OCCc1ccc(-c2ccccc2)[nH]1	-31
C=Cc1ccc(-c2ccccc2)[nH]1 + hydrogen ([H][H]) → CCc1ccc(-c2ccccc2)[nH]1	-111
C=Cc1ccc(-c2ccccc2)[nH]1 + hydrogen chloride (Cl) → CC(Cl)c1ccc(-c2ccccc2)[nH]1	-57
C=Cc1ccc(-c2ccccc2)[nH]1 + nitric acid (O[N+](=O)[O-]) → C=Cc1cc([N+](=O)[O-])c(-c2ccccc2)[nH]1 + water (O)	-120
C=Cc1ccc(-c2cccs2)[nH]1 + hydrogen bromide (Br) → BrCCc1ccc(-c2cccs2)[nH]1	-59
C=Cc1ccc(-c2cccs2)[nH]1 + hydrogen ([H][H]) → CCc1ccc(-c2cccs2)[nH]1	-111
C=Cc1ccc(-c2cccs2)[nH]1 + hydrogen chloride (Cl) → ClCCc1ccc(-c2cccs2)[nH]1	-50
C=Cc1ccc(-c2cccs2)[nH]1 + methane (C) → ethylene (C=C) + Cc1ccc(-c2cccs2)[nH]1	36
C=Cc1ccc(-c2cccs2)[nH]1 + chlorine (ClCl) → C=Cc1cc(Cl)c(-c2cccs2)[nH]1 + hydrogen chloride (Cl)	-115
C=Cc1ccc(-c2cccs2)[nH]1 + water (O) → CC(O)c1ccc(-c2cccs2)[nH]1	-37
C=Cc1ccc(-c2cccs2)[nH]1 + bromine (BrBr) → BrCC(Br)c1ccc(-c2cccs2)[nH]1	-106
C=Cc1ccc(-c2cccs2)[nH]1 + nitric acid (O[N+](=O)[O-]) → C=Cc1ccc(-c2ccc([N+](=O)[O-])s2)[nH]1 + water (O)	-113
C=Cc1ccc(C#N)[nH]1 + 1,3-butadiene (C=CC=C) → N#Cc1ccc(C2CC=CCC2)[nH]1	-158
C=Cc1ccc(C#N)[nH]1 + hydrogen chloride (Cl) → CC(Cl)c1ccc(C#N)[nH]1	-55
C=Cc1ccc(C#N)[nH]1 + methane (C) → hydrogen cyanide (C#N) + C=Cc1ccc(C)[nH]1	35
C=Cc1ccc(C#N)[nH]1 + nitric acid (O[N+](=O)[O-]) → C=Cc1cc([N+](=O)[O-])c(C#N)[nH]1 + water (O)	-105
C=Cc1ccc(C#N)[nH]1 + hydrogen bromide (Br) → CC(Br)c1ccc(C#N)[nH]1	-65
C=Cc1ccc(C#N)[nH]1 + hydrogen bromide (Br) → N#Cc1ccc(CCBr)[nH]1	-60
C=Cc1ccc(C#N)[nH]1 + methane (C) → ethylene (C=C) + Cc1ccc(C#N)[nH]1	31
C=Cc1ccc(C#N)[nH]1 + water (O) → C=Cc1ccc(C(N)=O)[nH]1	-92
C=Cc1ccc(CC)[nH]1 + chlorine (ClCl) → C=Cc1ccc(CCCl)[nH]1 + hydrogen chloride (Cl)	-124
C=Cc1ccc(CC)[nH]1 + hydrogen ([H][H]) → CCc1ccc(CC)[nH]1	-109
C=Cc1ccc(CC)[nH]1 + hydrogen chloride (Cl) → CCc1ccc(CCCl)[nH]1	-50
C=Cc1ccc(CC)[nH]1 + chlorine (ClCl) → C=Cc1[nH]c(CC)cc1Cl + hydrogen chloride (Cl)	-118
C=Cc1ccc(CC)[nH]1 + hydrogen chloride (Cl) → CCc1ccc(C(C)Cl)[nH]1	-57
C=Cc1ccc(CC)[nH]1 + nitric acid (O[N+](=O)[O-]) → C=Cc1[nH]c(CC)cc1[N+](=O)[O-] + water (O)	-130
C=Cc1ccc(CC)[nH]1 + bromine (BrBr) → CCc1ccc(C(Br)CBr)[nH]1	-107
C=Cc1ccc(CC)[nH]1 + chlorine (ClCl) → C=Cc1ccc(C(C)Cl)[nH]1 + hydrogen chloride (Cl)	-130
C=Cc1ccc(Cc2ccccc2)[nH]1 + bromine (BrBr) → BrCC(Br)c1ccc(Cc2ccccc2)[nH]1	-107
C=Cc1ccc(Cc2ccccc2)[nH]1 + chlorine (ClCl) → C=Cc1ccc(Cc2ccccc2Cl)[nH]1 + hydrogen chloride (Cl)	-127
C=Cc1ccc(Cc2ccccc2)[nH]1 + 1,3-butadiene (C=CC=C) → C1=CCC(c2ccc(Cc3ccccc3)[nH]2)CC1	-149
C=Cc1ccc(Cc2ccccc2)[nH]1 + hydrogen bromide (Br) → CC(Br)c1ccc(Cc2ccccc2)[nH]1	-67
C=Cc1ccc(Cc2ccccc2)[nH]1 + hydrogen chloride (Cl) → CC(Cl)c1ccc(Cc2ccccc2)[nH]1	-56
C=Cc1ccc(Cc2ccccc2)[nH]1 + hydrogen ([H][H]) → CCc1ccc(Cc2ccccc2)[nH]1	-110
C=Cc1ccc(Cc2ccccc2)[nH]1 + water (O) → OCCc1ccc(Cc2ccccc2)[nH]1	-28
C=Cc1ccc(Cc2ccccc2)[nH]1 + nitric acid (O[N+](=O)[O-]) → C=Cc1ccc(Cc2ccc([N+](=O)[O-])cc2)[nH]1 + water (O)	-128
C=Cc1ccc(Cl)[nH]1 + chlorine (ClCl) → C=Cc1[nH]c(Cl)cc1Cl + hydrogen chloride (Cl)	-114
C=Cc1ccc(Cl)[nH]1 + chlorine (ClCl) → C=Cc1cc(Cl)c(Cl)[nH]1 + hydrogen chloride (Cl)	-110
C=Cc1ccc(Cl)[nH]1 + water (O) → OCCc1ccc(Cl)[nH]1	-31
C=Cc1ccc(Cl)[nH]1 + nitric acid (O[N+](=O)[O-]) → C=Cc1cc([N+](=O)[O-])c(Cl)[nH]1 + water (O)	-114
C=Cc1ccc(Cl)[nH]1 + hydrogen bromide (Br) → Clc1ccc(CCBr)[nH]1	-59
C=Cc1ccc(Cl)[nH]1 + nitric acid (O[N+](=O)[O-]) → C=Cc1[nH]c(Cl)cc1[N+](=O)[O-] + water (O)	-121
C=Cc1ccc(Cl)[nH]1 + hydrogen bromide (Br) → CC(Br)c1ccc(Cl)[nH]1	-66
C=Cc1ccc(Cl)[nH]1 + water (O) → CC(O)c1ccc(Cl)[nH]1	-38
C=Cc1ccc(O)[nH]1 + chlorine (ClCl) → C=Cc1cc(Cl)c(O)[nH]1 + hydrogen chloride (Cl)	-117
C=Cc1ccc(O)[nH]1 + nitric acid (O[N+](=O)[O-]) → C=Cc1[nH]c(O)cc1[N+](=O)[O-] + water (O)	-128
C=Cc1ccc(O)[nH]1 + water (O) → CC(O)c1ccc(O)[nH]1	-36
C=Cc1ccc(O)[nH]1 + methane (C) → ethylene (C=C) + Cc1ccc(O)[nH]1	38
C=Cc1ccc(O)[nH]1 + hydrogen chloride (Cl) → Oc1ccc(CCCl)[nH]1	-47
C=Cc1ccc(O)[nH]1 + hydrogen chloride (Cl) → CC(Cl)c1ccc(O)[nH]1	-55
C=Cc1ccc(O)[nH]1 + water (O) → OCCc1ccc(O)[nH]1	-26
C=Cc1ccc(O)[nH]1 + hydrogen bromide (Br) → Oc1ccc(CCBr)[nH]1	-56
C=Cc1ccc[nH]1 + hydrogen ([H][H]) → CCc1ccc[nH]1	-110
C=Cc1ccc[nH]1 + hydrogen chloride (Cl) → ClCCc1ccc[nH]1	-50
C=Cc1ccc[nH]1 + nitric acid (O[N+](=O)[O-]) → C=Cc1ccc([N+](=O)[O-])[nH]1 + water (O)	-131
C=Cc1ccc[nH]1 + water (O) → CC(O)c1ccc[nH]1	-38
C=Cc1ccc[nH]1 + chlorine (ClCl) → C=Cc1[nH]ccc1Cl + hydrogen chloride (Cl)	-117
C=Cc1ccc[nH]1 + water (O) → OCCc1ccc[nH]1	-29
C=Cc1ccc[nH]1 + hydrogen bromide (Br) → BrCCc1ccc[nH]1	-59
C=Cc1ccc[nH]1 + nitric acid (O[N+](=O)[O-]) → C=Cc1[nH]ccc1[N+](=O)[O-] + water (O)	-126